**Electron affinities of radicals, computed (isolated molecules, 298.15 K, ±0.02 eV)**

radical: anion; electron affinity (eV)
[CH2]C(=O)OC1CCN(C=O)CC1: [CH2-]C(=O)OC1CCN(C=O)CC1; 2.133